## Conformers, calculated (isolated molecules, atoms numbered as in the SMILES, hydrogens last, machine-learned potential, ±0.4 kJ/mol)

### COC(=O)[C@H]1CNC[C@@H](N)[C@H]([Si](C)(C)C)C1

conformer	shape	ΔE (kJ/mol)
1	C1-O2-C3-O4 0°; O2-C3-C5-C6 -65°; C8-C9-N10-H27 180°; C9-C11-Si12-C13 -41°	0.0
2	C1-O2-C3-O4 2°; O2-C3-C5-C6 -63°; C8-C9-N10-H27 62°; C9-C11-Si12-C13 -171°	4.4
3	C1-O2-C3-O4 -2°; O2-C3-C5-C6 154°; C8-C9-N10-H27 64°; C9-C11-Si12-C13 175°	6.6
4	C1-O2-C3-O4 1°; O2-C3-C5-C6 82°; C8-C9-N10-H27 -53°; C9-C11-Si12-C13 49°	6.7
5	C1-O2-C3-O4 0°; O2-C3-C5-C6 -54°; C8-C9-N10-H27 -65°; C9-C11-Si12-C13 48°	7.2

### COC(=O)[C@H]1CNC[C@@H](N)[C@@H]([Si](C)(C)C)C1

conformer	shape	ΔE (kJ/mol)
1	C1-O2-C3-O4 -2°; O2-C3-C5-C6 156°; C8-C9-N10-H27 -67°; C9-C11-Si12-C13 -38°	0.0
2	C1-O2-C3-O4 0°; O2-C3-C5-C6 -179°; C8-C9-N10-H27 -66°; C9-C11-Si12-C13 84°	0.3
3	C1-O2-C3-O4 1°; O2-C3-C5-C6 63°; C8-C9-N10-H27 -64°; C9-C11-Si12-C13 -38°	2.3
4	C1-O2-C3-O4 0°; O2-C3-C5-C6 119°; C8-C9-N10-H27 62°; C9-C11-Si12-C13 -160°	2.9
5	C1-O2-C3-O4 0°; O2-C3-C5-C6 -30°; C8-C9-N10-H27 61°; C9-C11-Si12-C13 -160°	7.1

### COC(=O)[C@H]1CNC[C@@](O)(S(=O)(=O)Nc2cnsn2)C1

conformer	shape	ΔE (kJ/mol)
1	C1-O2-C3-O4 -1°; O2-C3-C5-C6 171°; C8-C9-O10-H30 59°; C8-C9-S11-O12 61°; C9-S11-N14-C15 -76°; C3 on C5 equatorial; O10 on C9 axial; S11 on C9 equatorial	0.0
2	C1-O2-C3-O4 0°; O2-C3-C5-C6 -129°; C8-C9-O10-H30 60°; C8-C9-S11-O12 -73°; C9-S11-N14-C15 -76°; C3 on C5 equatorial; O10 on C9 axial; S11 on C9 equatorial	0.7
3	C1-O2-C3-O4 -1°; O2-C3-C5-C6 174°; C8-C9-O10-H30 -179°; C8-C9-S11-O12 61°; C9-S11-N14-C15 -65°; C3 on C5 equatorial; O10 on C9 axial; S11 on C9 equatorial	2.0
4	C1-O2-C3-O4 -1°; O2-C3-C5-C6 164°; C8-C9-O10-H30 74°; C8-C9-S11-O12 63°; C9-S11-N14-C15 -83°; C3 on C5 equatorial; O10 on C9 axial; S11 on C9 equatorial; hydrogen bond O10-H···N19 1.92 Å	11.3

### COC(=O)[C@H]1CNC[C@H]1[C@@H](C=O)N[C@@H]1CN1C#Cc1ccccc1

conformer	shape	ΔE (kJ/mol)
1	C1-O2-C3-O4 0°; O2-C3-C5-C6 158°; C8-C9-C10-C11 -177°; C9-C10-C11-O12 15°; C9-C10-N13-C14 159°	0.0
2	C1-O2-C3-O4 -5°; O2-C3-C5-C6 151°; C8-C9-C10-C11 -65°; C9-C10-C11-O12 108°; C9-C10-N13-C14 142°	0.2
3	C1-O2-C3-O4 -1°; O2-C3-C5-C6 -10°; C8-C9-C10-C11 175°; C9-C10-C11-O12 26°; C9-C10-N13-C14 -46°	7.7
4	C1-O2-C3-O4 1°; O2-C3-C5-C6 164°; C8-C9-C10-C11 -71°; C9-C10-C11-O12 100°; C9-C10-N13-C14 152°	8.1

### COC(=O)[C@H]1CNC[C@@H]1[C@H](C=O)N[C@H]1CN1C#Cc1ccccc1

conformer	shape	ΔE (kJ/mol)
1	C1-O2-C3-O4 0°; O2-C3-C5-C6 119°; C8-C9-C10-C11 -179°; C9-C10-C11-O12 -129°; C9-C10-N13-C14 -97°; hydrogen bond N13-H···O12 2.12 Å	0.0
2	C1-O2-C3-O4 -1°; O2-C3-C5-C6 164°; C8-C9-C10-C11 73°; C9-C10-C11-O12 16°; C9-C10-N13-C14 -132°; hydrogen bond N13-H···N7 2.21 Å	5.3
3	C1-O2-C3-O4 -1°; O2-C3-C5-C6 134°; C8-C9-C10-C11 -57°; C9-C10-C11-O12 5°; C9-C10-N13-C14 -79°	6.3
4	C1-O2-C3-O4 1°; O2-C3-C5-C6 64°; C8-C9-C10-C11 176°; C9-C10-C11-O12 -125°; C9-C10-N13-C14 -113°; hydrogen bond N13-H···O12 2.10 Å	6.4
5	C1-O2-C3-O4 0°; O2-C3-C5-C6 69°; C8-C9-C10-C11 -60°; C9-C10-C11-O12 86°; C9-C10-N13-C14 -160°	7.9

### COC(=O)[C@H]1CNC[C@@H]1[C@H](C=O)N[C@@H]1CN1C#Cc1ccccc1

conformer	shape	ΔE (kJ/mol)
1	C1-O2-C3-O4 0°; O2-C3-C5-C6 42°; C8-C9-C10-C11 64°; C9-C10-C11-O12 -115°; C9-C10-N13-C14 -165°	0.0
2	C1-O2-C3-O4 -1°; O2-C3-C5-C6 58°; C8-C9-C10-C11 83°; C9-C10-C11-O12 -129°; C9-C10-N13-C14 -153°; hydrogen bond N13-H···N7 2.27 Å	8.2
3	C1-O2-C3-O4 -1°; O2-C3-C5-C6 -160°; C8-C9-C10-C11 -171°; C9-C10-C11-O12 100°; C9-C10-N13-C14 46°	11.5
4	C1-O2-C3-O4 0°; O2-C3-C5-C6 57°; C8-C9-C10-C11 69°; C9-C10-C11-O12 -115°; C9-C10-N13-C14 -152°	15.9
5	C1-O2-C3-O4 -3°; O2-C3-C5-C6 99°; C8-C9-C10-C11 -55°; C9-C10-C11-O12 -133°; C9-C10-N13-C14 -79°	18.4